**Enthalpies of isomers, computed (gas phase, 298.15 K)**

C12H22OS (±0.01 eV)

isomer: ΔH relative to the lowest isomer listed (eV)
CO[C@@H]1C[C@@H](C(C)C)C[C@H]2SCC[C@H]12: 0.000
CO[C@@H]1C[C@@H](C(C)C)C[C@H]2SCC[C@@H]12: 0.001
CO[C@@H]1C[C@H](C(C)C)C[C@@H]2SCC[C@@H]21: 0.006
CO[C@@H]1C[C@@H](C(C)C)C[C@@H]2SCC[C@@H]21: 0.075

C8H10O3S (±0.01 eV)

C[S@@](=O)/C=C(\O)Cc1ccco1: 0.000
C[S@@](=O)/C=C(/O)Cc1ccco1: 0.332

C14H20N2O2 (±0.012 eV)

c1cncc(O[C@@]23CCCCO[C@@H]2CCCN3)c1: 0.000
c1cncc(O[C@@]23CCCCO[C@H]2CCCN3)c1: 0.085

C14H23F3N2O (±0.013 eV)

N[C@@H]1NC[C@@H]2CCCC[C@]23COCC[C@H]3[C@@H]1C(F)(F)F: 0.000
N[C@@H]1NC[C@H]2CCCC[C@@]23COCC[C@@H]3[C@@H]1C(F)(F)F: 0.195
N[C@@H]1NC[C@@H]2CCCC[C@]23COCC[C@@H]3[C@H]1C(F)(F)F: 0.201
N[C@@H]1NC[C@@H]2CCCC[C@]23COCC[C@@H]3[C@@H]1C(F)(F)F: 0.248

C7H14F2N2 (±0.009 eV)

C[C@@H]1NCC[C@H](N)[C@H]1C(F)F: 0.000
C[C@@H]1NCC[C@@H](N)[C@@H]1C(F)F: 0.035
C[C@@H]1NCC[C@@H](N)[C@H]1C(F)F: 0.050
C[C@@H]1NCC[C@H](N)[C@@H]1C(F)F: 0.064

C7H11NO4 (±0.02 eV)

CN(C)C(=O)/C=C\[C@@H](O)C(=O)O: 0.000
NCC(=O)/C=C/[C@@H](O)CC(=O)O: 0.324
CC(=O)OC(=O)/C=C/[C@@H](O)CN: 0.376
C=CCCC(=O)C[C@@H](O)[N+](=O)[O-]: 3.417